# Computed geometry and vibrations (gas phase, Å, at the energy minimum)

## FC(F)C1C=C1, C4H4F2

Frequencies (harmonic, cm-1): 72, 215, 330, 417, 523, 596, 613, 833, 847, 934, 1042, 1063, 1093, 1094, 1158, 1204, 1329, 1381, 1447, 1693, 3090, 3112, 3278, 3320
Zero-point energy: 43.9 kcal/mol
Entropy at 298.15 K (vibrations below 60 cm^-1 counted as 60): 320.1 J/(mol K)
Rotational constants (GHz): 7.344, 2.711, 2.123

10
FC(F)C1C=C1 C4H4F2
C -0.391 0.166 0.307
C -0.603 0.840 -1.018
H -0.487 1.756 -1.564
F 1.635 0.653 1.388
H 1.583 -0.577 -0.179
C 0.974 -0.308 0.684
F 0.893 -1.394 1.503
H -1.566 -1.208 -1.356
H -0.993 0.445 1.168
C -1.045 -0.372 -0.933

## FC(F)[C@H]1C=C1Br, C4H3BrF2

Frequencies (harmonic, cm-1): 46, 87, 234, 265, 382, 407, 444, 569, 618, 724, 865, 989, 1052, 1094, 1100, 1158, 1212, 1327, 1381, 1452, 1764, 3090, 3111, 3310
Zero-point energy: 38.1 kcal/mol
Entropy at 298.15 K (vibrations below 60 cm^-1 counted as 60): 363.6 J/(mol K)
Rotational constants (GHz): 4.496, 0.746, 0.657

10
FC(F)[C@H]1C=C1Br C4H3BrF2
F 2.023 0.295 -1.017
F 0.688 -1.278 -1.726
H 0.140 0.634 -1.577
H -0.120 1.738 1.684
C 0.723 -0.109 -1.032
H 0.773 -1.103 0.894
C -1.189 -0.037 0.699
C -0.357 0.849 1.134
Br -2.911 -0.665 0.578
C 0.231 -0.324 0.364

## FC1=C[C@H]1c1ccc(F)cc1, C9H6F2

Frequencies (harmonic, cm-1): 28, 80, 138, 209, 298, 365, 382, 421, 423, 486, 543, 603, 644, 678, 716, 742, 770, 831, 854, 857, 947, 957, 978, 998, 1033, 1063, 1113, 1176, 1216, 1263, 1294, 1317, 1323, 1390, 1457, 1553, 1645, 1660, 1872, 3086, 3180, 3183, 3215, 3216, 3316
Zero-point energy: 76.5 kcal/mol
Entropy at 298.15 K (vibrations below 60 cm^-1 counted as 60): 395.1 J/(mol K)
Rotational constants (GHz): 3.140, 0.551, 0.510

17
FC1=C[C@H]1c1ccc(F)cc1 C9H6F2
C 2.317 0.145 -0.123
H -3.083 1.604 -0.618
C -2.620 0.658 -0.819
C -1.287 -0.020 -1.265
C 2.157 0.029 1.244
F -3.158 -1.774 -0.644
C 1.180 0.123 -0.924
C -0.210 -0.127 1.015
C -2.563 -0.623 -0.864
H -1.190 -0.232 1.461
F 3.247 0.048 2.031
H 1.285 0.213 -1.998
H 3.306 0.251 -0.541
H -1.034 0.019 -2.322
C -0.092 -0.010 -0.371
H 0.834 -0.197 2.906
C 0.912 -0.107 1.832